Conformers, computed (gas phase, atoms numbered as in the SMILES, hydrogens last, machine-learned potential, ±0.004 eV)

CC(=O)CC/N=C/CCl

conformer: shape, relative energy (eV)
1: C1-C2-C4-C5 167°; C2-C4-C5-N6 -71°; C4-C5-N6-C7 118°; N6-C7-C8-Cl9 -125°, 0.000
2: C1-C2-C4-C5 159°; C2-C4-C5-N6 -74°; C4-C5-N6-C7 111°; N6-C7-C8-Cl9 120°, 0.013
3: C1-C2-C4-C5 -179°; C2-C4-C5-N6 176°; C4-C5-N6-C7 121°; N6-C7-C8-Cl9 124°, 0.039
4: C1-C2-C4-C5 45°; C2-C4-C5-N6 54°; C4-C5-N6-C7 117°; N6-C7-C8-Cl9 -124°, 0.073

CC(=O)CC/N=C\CCl

1: C1-C2-C4-C5 163°; C2-C4-C5-N6 -71°; C4-C5-N6-C7 113°; N6-C7-C8-Cl9 131°, 0.000
2: C1-C2-C4-C5 -162°; C2-C4-C5-N6 72°; C4-C5-N6-C7 -123°; N6-C7-C8-Cl9 -176°, 0.000
3: C1-C2-C4-C5 161°; C2-C4-C5-N6 -71°; C4-C5-N6-C7 118°; N6-C7-C8-Cl9 102°, 0.010
4: C1-C2-C4-C5 -179°; C2-C4-C5-N6 178°; C4-C5-N6-C7 159°; N6-C7-C8-Cl9 -131°, 0.103
5: C1-C2-C4-C5 -176°; C2-C4-C5-N6 176°; C4-C5-N6-C7 94°; N6-C7-C8-Cl9 -113°, 0.109

CC(=O)CC/N=C/NC(C)=O

1: C1-C2-C4-C5 164°; C2-C4-C5-N6 -71°; C4-C5-N6-C7 108°; N6-C7-N8-C9 175°; C7-N8-C9-C10 2°, 0.000
2: C1-C2-C4-C5 176°; C2-C4-C5-N6 -175°; C4-C5-N6-C7 -123°; N6-C7-N8-C9 -180°; C7-N8-C9-C10 178°, 0.028
3: C1-C2-C4-C5 -47°; C2-C4-C5-N6 -53°; C4-C5-N6-C7 -118°; N6-C7-N8-C9 180°; C7-N8-C9-C10 176°, 0.038
4: C1-C2-C4-C5 46°; C2-C4-C5-N6 54°; C4-C5-N6-C7 117°; N6-C7-N8-C9 180°; C7-N8-C9-C10 178°, 0.038
5: C1-C2-C4-C5 112°; C2-C4-C5-N6 -63°; C4-C5-N6-C7 -127°; N6-C7-N8-C9 -179°; C7-N8-C9-C10 179°, 0.040

CC(=O)CC/N=C\NC(C)=O

1: C1-C2-C4-C5 163°; C2-C4-C5-N6 -81°; C4-C5-N6-C7 106°; N6-C7-N8-C9 176°; C7-N8-C9-C10 168°; hydrogen bond N8-H···O3 1.98 Å, 0.000
2: C1-C2-C4-C5 164°; C2-C4-C5-N6 -78°; C4-C5-N6-C7 109°; N6-C7-N8-C9 171°; C7-N8-C9-C10 -8°; hydrogen bond N8-H···O3 2.06 Å, 0.111
3: C1-C2-C4-C5 -180°; C2-C4-C5-N6 -180°; C4-C5-N6-C7 -180°; N6-C7-N8-C9 180°; C7-N8-C9-C10 179°, 0.150
4: C1-C2-C4-C5 116°; C2-C4-C5-N6 -64°; C4-C5-N6-C7 178°; N6-C7-N8-C9 179°; C7-N8-C9-C10 176°, 0.164

CC(=O)CC/N=C/[N+](=O)[O-]

1: C1-C2-C4-C5 167°; C2-C4-C5-N6 -72°; C4-C5-N6-C7 114°; N6-C7-N8-O9 -173°, 0.000
2: C1-C2-C4-C5 -179°; C2-C4-C5-N6 176°; C4-C5-N6-C7 124°; N6-C7-N8-O9 0°, 0.063

CC(=O)CC/N=C/c1ccc(C(F)(F)F)cc1

1: C1-C2-C4-C5 -163°; C2-C4-C5-N6 73°; C4-C5-N6-C7 -112°; N6-C7-C8-C9 4°; C10-C11-C12-F13 -53°, 0.000
2: C1-C2-C4-C5 -161°; C2-C4-C5-N6 72°; C4-C5-N6-C7 -112°; N6-C7-C8-C9 4°; C10-C11-C12-F13 46°, 0.000
3: C1-C2-C4-C5 178°; C2-C4-C5-N6 175°; C4-C5-N6-C7 122°; N6-C7-C8-C9 -1°; C10-C11-C12-F13 52°, 0.048
4: C1-C2-C4-C5 176°; C2-C4-C5-N6 174°; C4-C5-N6-C7 125°; N6-C7-C8-C9 -180°; C10-C11-C12-F13 -69°, 0.052